Heats of reaction, computed (gas phase, 298.15 K, machine-learned potential, ±3 kJ/mol)

reaction,reaction enthalpy (kJ/mol),Gibbs energy of reaction (kJ/mol)
CCOCn1cnnn1 + nitric acid (O[N+](=O)[O-]) → CCOCn1nnnc1[N+](=O)[O-] + water (O),-70.0,-63.1
CCOCn1cnnn1 + chlorine (ClCl) → ClCCOCn1cnnn1 + hydrogen chloride (Cl),-109.3,-107.2
CCON=Cn1cnnc1N + chlorine (ClCl) → CC(Cl)ON=Cn1cnnc1N + hydrogen chloride (Cl),-137.2,-131.9
CCON=Cn1cnnc1N + chlorine (ClCl) → CCON=Cn1c(N)nnc1Cl + hydrogen chloride (Cl),-110.7,-108.5
CCOc1[nH]c2c(c1CCS(N)(=O)=O)CC(F)(C(=O)OC)CO2 + water (O) → CCOc1[nH]c2c(c1CCS(N)(=O)=O)CC(F)(C(=O)O)CO2 + methanol (CO),30.2,21.7
CCOc1[nH]c2c(c1CCS(N)(=O)=O)CC(F)(C(=O)OC)CO2 + chlorine (ClCl) → CCOc1[nH]c2c(c1CC(Cl)S(N)(=O)=O)CC(F)(C(=O)OC)CO2 + hydrogen chloride (Cl),-107.8,-104.0
CCOc1[nH]cnc1S(C)(=O)=O + chlorine (ClCl) → CCOc1[nH]c(Cl)nc1S(C)(=O)=O + hydrogen chloride (Cl),-111.2,-109.2
CCOc1[nH]cnc1S(C)(=O)=O + chlorine (ClCl) → CS(=O)(=O)c1nc[nH]c1OCCCl + hydrogen chloride (Cl),-118.1,-112.5